Calculated vibrations (isolated molecules, harmonic)

COC(=O)[C@@H](C)CCS(C)(=O)=O, C7H14O4S

Harmonic vibrations (cm^-1): 44, 72, 104, 118, 138, 156, 174, 202, 217, 232, 244, 284, 297, 312, 355, 362, 452, 464, 488, 530, 652, 686, 762, 776, 835, 861, 925, 944, 985, 985, 1033, 1062, 1078, 1100, 1138, 1168, 1185, 1208, 1220, 1245, 1264, 1321, 1344, 1357, 1368, 1388, 1413, 1419, 1449, 1462, 1473, 1480, 1491, 1497, 1506, 1507, 1515, 1776, 3040, 3046, 3054, 3058, 3066, 3080, 3096, 3116, 3120, 3131, 3150, 3164, 3176, 3183
Zero-point energy: 135.2 kcal/mol
Entropy at 298.15 K (vibrations below 60 cm^-1 counted as 60): 483.7 J/(mol K)
Rotational constants (GHz): 1.245, 0.614, 0.499

COC(=O)CCC(C)C, C7H14O2

Harmonic vibrations (cm^-1): 21, 36, 89, 152, 173, 195, 233, 254, 284, 314, 365, 391, 416, 531, 590, 671, 791, 845, 921, 929, 933, 972, 1003, 1023, 1068, 1146, 1158, 1186, 1202, 1213, 1226, 1255, 1282, 1346, 1375, 1400, 1406, 1412, 1423, 1471, 1478, 1484, 1496, 1496, 1502, 1509, 1512, 1520, 1794, 3024, 3026, 3026, 3042, 3052, 3066, 3084, 3096, 3103, 3108, 3112, 3118, 3147, 3180
Zero-point energy: 128.2 kcal/mol
Entropy at 298.15 K (vibrations below 60 cm^-1 counted as 60): 428.1 J/(mol K)
Rotational constants (GHz): 3.236, 0.783, 0.755

COC(=O)CC[C@@H](C)Cl, C6H11ClO2

Harmonic vibrations (cm^-1): 31, 45, 98, 150, 166, 210, 241, 252, 301, 345, 380, 394, 535, 586, 633, 675, 848, 863, 935, 986, 1011, 1040, 1094, 1121, 1160, 1186, 1201, 1218, 1252, 1260, 1322, 1346, 1409, 1415, 1418, 1466, 1472, 1482, 1496, 1497, 1504, 1509, 1788, 3041, 3047, 3063, 3067, 3094, 3112, 3113, 3128, 3141, 3149, 3182
Zero-point energy: 105.0 kcal/mol
Entropy at 298.15 K (vibrations below 60 cm^-1 counted as 60): 426.2 J/(mol K)
Rotational constants (GHz): 2.561, 0.668, 0.613

COC(=O)CC[C@@H](C)F, C6H11FO2

Harmonic vibrations (cm^-1): 35, 53, 93, 152, 169, 210, 231, 246, 301, 360, 427, 456, 540, 592, 668, 804, 858, 916, 936, 978, 1022, 1061, 1120, 1144, 1170, 1186, 1214, 1220, 1251, 1286, 1352, 1384, 1411, 1416, 1436, 1468, 1472, 1482, 1495, 1497, 1507, 1509, 1790, 3047, 3053, 3065, 3066, 3082, 3105, 3115, 3130, 3139, 3147, 3181
Zero-point energy: 105.9 kcal/mol
Entropy at 298.15 K (vibrations below 60 cm^-1 counted as 60): 419.8 J/(mol K)
Rotational constants (GHz): 3.607, 0.756, 0.728

COC(=O)CC[C@@H](C)O, C6H12O3

Harmonic vibrations (cm^-1): 33, 99, 117, 146, 160, 195, 239, 266, 306, 380, 438, 469, 504, 561, 633, 758, 808, 849, 925, 937, 980, 1032, 1054, 1098, 1121, 1172, 1186, 1198, 1221, 1250, 1309, 1322, 1350, 1376, 1405, 1413, 1452, 1478, 1483, 1493, 1497, 1500, 1508, 1508, 1770, 3000, 3040, 3044, 3069, 3084, 3093, 3122, 3136, 3145, 3152, 3186, 3766
Zero-point energy: 114.1 kcal/mol
Entropy at 298.15 K (vibrations below 60 cm^-1 counted as 60): 414.6 J/(mol K)
Rotational constants (GHz): 3.067, 0.890, 0.857

COC(=O)CC[C@@H](C)c1ccccc1, C12H16O2

Harmonic vibrations (cm^-1): 18, 27, 38, 84, 112, 151, 169, 196, 229, 234, 253, 277, 340, 374, 411, 429, 522, 556, 558, 592, 628, 668, 713, 752, 777, 852, 860, 867, 928, 931, 988, 995, 1004, 1008, 1018, 1038, 1051, 1080, 1096, 1120, 1146, 1172, 1185, 1196, 1200, 1216, 1226, 1251, 1274, 1317, 1342, 1351, 1391, 1395, 1411, 1413, 1466, 1479, 1483, 1488, 1497, 1504, 1504, 1508, 1533, 1631, 1652, 1792, 3032, 3036, 3054, 3060, 3065, 3087, 3103, 3108, 3117, 3146, 3166, 3169, 3179, 3184, 3193, 3206
Zero-point energy: 161.4 kcal/mol
Entropy at 298.15 K (vibrations below 60 cm^-1 counted as 60): 494.6 J/(mol K)
Rotational constants (GHz): 0.998, 0.444, 0.359